## Electron affinities of radicals (computed, gas phase, 298.15 K, from a machine-learned potential, ±2 kJ/mol)

| radical | anion | electron affinity (kJ/mol) |
| --- | --- | --- |
| [NH]CCNc1cccc(N)c1 | [NH-]CCNc1cccc(N)c1 | 130 |
| NCC[N]c1cccc(N)c1 | NCC[N-]c1cccc(N)c1 | 173 |
| [NH]c1cccc(NCCN)c1 | [NH-]c1cccc(NCCN)c1 | 150 |
| [O]C(=O)C1CCC(CCl)CC1 | O=C([O-])C1CCC(CCl)CC1 | 347 |
| O=C(O)[C]1CCC(CCl)CC1 | O=C(O)[C-]1CCC(CCl)CC1 | 169 |